Deprotonation enthalpies of CC(=O)NCOC(=O)CC(C)C (calculated, isolated molecules, 298.15 K, machine-learned potential, ±2 kJ/mol):

| ion formed | atom | deprotonation enthalpy (kJ/mol) |
| --- | --- | --- |
| CC(=O)[N-]COC(=O)CC(C)C | N | 1481.0 |
| CC(=O)NCOC(=O)[CH-]C(C)C | C | 1508.0 |
| [CH2-]C(=O)NCOC(=O)CC(C)C | C | 1539.1 |